# Vibrations (calculated, gas phase, harmonic)

## CS(=O)(=O)/C=N/C(=O)Cc1ccncc1, C9H10N2O3S

Frequencies (harmonic, cm-1): 21, 23, 34, 67, 89, 108, 129, 190, 197, 256, 283, 309, 330, 363, 383, 440, 454, 497, 525, 538, 621, 677, 693, 737, 763, 809, 846, 862, 886, 903, 932, 968, 976, 979, 983, 1006, 1008, 1092, 1094, 1120, 1175, 1225, 1240, 1245, 1276, 1306, 1326, 1357, 1370, 1383, 1446, 1452, 1459, 1477, 1530, 1612, 1644, 1702, 1792, 3070, 3074, 3085, 3142, 3175, 3176, 3179, 3193, 3194, 3196
Zero-point energy: 5.064 eV
Entropy at 298.15 K (vibrations below 60 cm^-1 counted as 60): 509.3 J/(mol K)
Rotational constants (GHz): 0.815, 0.376, 0.296

## CS(=O)(=O)/C=N\C(=O)Cc1ccncc1, C9H10N2O3S

Frequencies (harmonic, cm-1): 19, 39, 54, 88, 97, 134, 151, 195, 219, 246, 299, 327, 330, 380, 384, 426, 484, 501, 524, 609, 619, 649, 678, 732, 749, 788, 817, 848, 883, 892, 915, 948, 983, 984, 989, 1005, 1009, 1094, 1106, 1109, 1177, 1198, 1239, 1247, 1275, 1315, 1355, 1370, 1374, 1387, 1447, 1454, 1458, 1466, 1534, 1615, 1652, 1702, 1782, 3052, 3056, 3105, 3139, 3161, 3170, 3174, 3174, 3190, 3198
Zero-point energy: 5.069 eV
Entropy at 298.15 K (vibrations below 60 cm^-1 counted as 60): 501.0 J/(mol K)
Rotational constants (GHz): 1.319, 0.292, 0.268

## CC(=O)N[C@](C)(N)O, C4H10N2O2

Frequencies (harmonic, cm-1): 52, 101, 118, 213, 250, 291, 344, 362, 390, 455, 472, 514, 543, 624, 647, 686, 841, 887, 975, 983, 1004, 1034, 1063, 1064, 1185, 1203, 1278, 1358, 1405, 1418, 1436, 1480, 1486, 1502, 1506, 1551, 1667, 1716, 3052, 3060, 3138, 3145, 3148, 3152, 3509, 3601, 3647, 3657
Zero-point energy: 4.167 eV
Entropy at 298.15 K (vibrations below 60 cm^-1 counted as 60): 388.9 J/(mol K)
Rotational constants (GHz): 3.609, 1.419, 1.294

## O=C(O)c1cc(C(F)F)no1, C5H3F2NO3

Frequencies (harmonic, cm-1): 37, 64, 104, 118, 206, 221, 353, 440, 448, 504, 566, 596, 654, 703, 725, 782, 804, 861, 974, 1000, 1016, 1103, 1110, 1154, 1196, 1277, 1381, 1382, 1399, 1485, 1540, 1650, 1813, 3132, 3296, 3772
Zero-point energy: 2.347 eV
Entropy at 298.15 K (vibrations below 60 cm^-1 counted as 60): 407.7 J/(mol K)
Rotational constants (GHz): 2.844, 0.563, 0.513

## C=C(C)CC(=O)OCCC#N, C8H11NO2

Frequencies (harmonic, cm-1): 24, 28, 57, 67, 122, 174, 186, 200, 294, 336, 366, 392, 420, 453, 474, 570, 648, 701, 775, 824, 849, 872, 922, 928, 956, 994, 1025, 1044, 1076, 1086, 1105, 1163, 1252, 1262, 1303, 1324, 1332, 1371, 1418, 1423, 1454, 1476, 1480, 1489, 1497, 1505, 1706, 1789, 2302, 3033, 3074, 3077, 3093, 3096, 3126, 3133, 3147, 3149, 3159, 3240
Zero-point energy: 4.888 eV
Entropy at 298.15 K (vibrations below 60 cm^-1 counted as 60): 456.7 J/(mol K)
Rotational constants (GHz): 1.454, 0.820, 0.637